## Calculated bond dissociation enthalpies (isolated molecules, 298.15 K, machine-learned potential, ±1.9 kJ/mol)

### NC(=O)COC(=O)O

bond: radicals formed, bond dissociation enthalpy (kJ/mol)
- C-O: [CH2]C(N)=O + [O]C(=O)O, 358
- C-C: N[C]=O + [CH2]OC(=O)O, 362
- C-H: NC(=O)[CH]OC(=O)O + [H] (hydrogen atom), 392
- C-O: NC(=O)C[O] + O=[C]O, 418
- C-N: [NH2] (amino radical) + O=[C]COC(=O)O, 422
- O-H: NC(=O)COC([O])=O + [H] (hydrogen atom), 465
- C-O: NC(=O)CO[C]=O + [OH] (hydroxyl radical), 471
- N-H: [NH]C(=O)COC(=O)O + [H] (hydrogen atom), 477

### O=[N+]([O-])C=CBr

- C-N: O=[N+][O-] + [CH]=CBr, 282
- C-Br: [CH]=C[N+](=O)[O-] + [Br] (bromine atom), 335
- C-H: O=[N+]([O-])C=[C]Br + [H] (hydrogen atom), 461
- C-H: O=[N+]([O-])[C]=CBr + [H] (hydrogen atom), 495

### COCCOC(C)=O

- C-O: [CH3] (methyl radical) + CC(=O)OCC[O], 351
- C-C: [CH2]OC + [CH2]OC(C)=O, 359
- C-O: C[O] (methoxy radical) + [CH2]COC(C)=O, 359
- C-O: [CH2]COC + CC([O])=O, 372
- C-H: CO[CH]COC(C)=O + [H] (hydrogen atom), 393
- C-C: COCCO[C]=O + [CH3] (methyl radical), 393
- C-H: [CH2]OCCOC(C)=O + [H] (hydrogen atom), 403
- C-H: COC[CH]OC(C)=O + [H] (hydrogen atom), 412
- C-H: [CH2]C(=O)OCCOC + [H] (hydrogen atom), 414
- C-O: COCC[O] + C[C]=O (acetyl radical), 417

### CCC(C)O

- C-C: [CH2]C (ethyl radical) + C[CH]O, 359
- C-C: CC[CH]O + [CH3] (methyl radical), 365
- C-C: [CH3] (methyl radical) + [CH2]C(C)O, 377
- C-H: CC[C](C)O + [H] (hydrogen atom), 395
- C-O: C[CH]CC + [OH] (hydroxyl radical), 400
- C-H: C[CH]C(C)O + [H] (hydrogen atom), 415
- C-H: [CH2]CC(C)O + [H] (hydrogen atom), 421
- C-H: [CH2]C(O)CC + [H] (hydrogen atom), 427
- O-H: CCC(C)[O] + [H] (hydrogen atom), 444

### CNC(=O)OCC(=O)O

- C-O: CNC([O])=O + [CH2]C(=O)O, 347
- C-C: [CH2]OC(=O)NC + O=[C]O, 375
- C-H: CNC(=O)O[CH]C(=O)O + [H] (hydrogen atom), 383
- C-H: [CH2]NC(=O)OCC(=O)O + [H] (hydrogen atom), 395
- C-N: [CH3] (methyl radical) + [NH]C(=O)OCC(=O)O, 400
- C-O: CN[C]=O + [O]CC(=O)O, 420
- C-N: C[NH] + O=[C]OCC(=O)O, 433
- N-H: C[N]C(=O)OCC(=O)O + [H] (hydrogen atom), 449
- C-O: CNC(=O)OC[C]=O + [OH] (hydroxyl radical), 456
- O-H: CNC(=O)OCC([O])=O + [H] (hydrogen atom), 464

### O=C(C=CCO)CO

- C-H: O=C(C=C[CH]O)CO + [H] (hydrogen atom), 285
- C-O: [CH2]C=CC(=O)CO + [OH] (hydroxyl radical), 320
- C-H: O=C([CH]O)C=CCO + [H] (hydrogen atom), 335
- C-C: O=[C]C=CCO + [CH2]O, 346
- C-O: [CH2]C(=O)C=CCO + [OH] (hydroxyl radical), 379
- C-C: [CH]=CC(=O)CO + [CH2]O, 412
- C-C: O=[C]CO + [CH]=CCO, 418
- O-H: [O]CC=CC(=O)CO + [H] (hydrogen atom), 442
- C-H: O=C(C=[C]CO)CO + [H] (hydrogen atom), 449
- O-H: [O]CC(=O)C=CCO + [H] (hydrogen atom), 454
- C-H: O=C([C]=CCO)CO + [H] (hydrogen atom), 463

### CSc1cc(N)n[nH]1

- C-S: [CH3] (methyl radical) + Nc1cc([S])[nH]n1, 258
- N-H: CSC1=CC(N)=N[N]1 + [H] (hydrogen atom), 373
- N-H: CSc1cc([NH])n[nH]1 + [H] (hydrogen atom), 379
- C-S: C[S] + Nc1c[c][nH]n1, 387
- C-H: [CH2]Sc1cc(N)n[nH]1 + [H] (hydrogen atom), 399
- C-N: CSc1c[c]n[nH]1 + [NH2] (amino radical), 455
- C-H: CSc1[c]c(N)n[nH]1 + [H] (hydrogen atom), 506

### CCCC(C)CC(=O)O

- C-C: C[CH]CCC + [CH2]C(=O)O, 353
- C-C: [CH2]CC + C[CH]CC(=O)O, 366
- C-C: CCC[CH]CC(=O)O + [CH3] (methyl radical), 370
- C-C: [CH2]C (ethyl radical) + [CH2]C(C)CC(=O)O, 370
- C-C: [CH3] (methyl radical) + [CH2]CC(C)CC(=O)O, 371
- C-C: [CH2]C(C)CCC + O=[C]O, 390
- C-H: CCCC(C)[CH]C(=O)O + [H] (hydrogen atom), 392
- C-H: CCC[C](C)CC(=O)O + [H] (hydrogen atom), 407
- C-H: C[CH]CC(C)CC(=O)O + [H] (hydrogen atom), 411
- C-H: CC[CH]C(C)CC(=O)O + [H] (hydrogen atom), 417
- C-H: [CH2]CCC(C)CC(=O)O + [H] (hydrogen atom), 425
- C-H: [CH2]C(CCC)CC(=O)O + [H] (hydrogen atom), 425
- O-H: CCCC(C)CC([O])=O + [H] (hydrogen atom), 457
- C-O: CCCC(C)C[C]=O + [OH] (hydroxyl radical), 458